Calculated geometry (gas phase, Å, at the energy minimum)

27
C11H15Br
H -0.438 0.305 -3.267
C -0.717 1.214 0.776
H 3.943 1.109 0.755
C 3.085 -0.599 1.721
C -1.105 -0.286 -1.288
C 0.605 0.590 1.134
H -1.514 0.735 1.345
C -2.249 -1.077 -0.664
H -2.329 -2.063 -1.120
C -1.267 -0.229 -2.802
H -1.311 -1.229 -3.232
Br 1.945 -2.856 3.011
H -0.708 2.265 1.072
C 1.800 1.205 0.758
H -0.247 -1.125 2.117
C 1.894 -1.203 2.094
H -0.167 -0.802 -1.064
H -0.235 1.673 -1.265
H 1.770 2.154 0.238
H 4.031 -1.064 1.953
C 0.663 -0.627 1.811
C 3.025 0.619 1.049
H -3.198 -0.559 -0.816
H -2.114 -1.222 0.408
C -1.015 1.130 -0.725
H -1.956 1.651 -0.929
H -2.191 0.290 -3.068

Structure: CC(C)CCc1cccc(Br)c1